Computed bond dissociation enthalpy by substituent (isolated molecules, 298.15 K, ±0.02 eV)

substituent      molecule                          product                                   bond dissociation enthalpy (eV)
tert-butyl       CC(C)(C)C1C=C1c1ccc(C(F)(F)F)cc1  CC(C)(C)[C]1C=C1c1ccc(C(F)(F)F)cc1 + [H]  3.907
ethynyl          C#CC1C=C1c1ccc(C(F)(F)F)cc1       C#C[C]1C=C1c1ccc(C(F)(F)F)cc1 + [H]       3.957
methoxycarbonyl  COC(=O)C1C=C1c1ccc(C(F)(F)F)cc1   COC(=O)[C]1C=C1c1ccc(C(F)(F)F)cc1 + [H]   4.163
amino            NC1C=C1c1ccc(C(F)(F)F)cc1         N[C]1C=C1c1ccc(C(F)(F)F)cc1 + [H]         4.180
H                FC(F)(F)c1ccc(C2=CC2)cc1          FC(F)(F)c1ccc(C2=C[CH]2)cc1 + [H]         4.280
acetamido        CC(=O)NC1C=C1c1ccc(C(F)(F)F)cc1   CC(=O)N[C]1C=C1c1ccc(C(F)(F)F)cc1 + [H]   4.286

substituent                molecule                          product                                  bond dissociation enthalpy (eV)
dimethylphosphino          CCCC(=S)OCP(C)C                   [CH2]CC + CP(C)CO[C]=S                   3.867
H                          CCCC(=S)OC                        [CH2]CC + CO[C]=S                        3.896
ethynyl                    C#CCOC(=S)CCC                     C#CCO[C]=S + [CH2]CC                     3.909
4-(trifluoromethyl)phenyl  CCCC(=S)OCc1ccc(C(F)(F)F)cc1      [CH2]CC + FC(F)(F)c1ccc(CO[C]=S)cc1      3.911
benzyl                     CCCC(=S)OCCc1ccccc1               [CH2]CC + S=[C]OCCc1ccccc1               3.924
4-nitrophenyl              CCCC(=S)OCc1ccc([N+](=O)[O-])cc1  [CH2]CC + O=[N+]([O-])c1ccc(CO[C]=S)cc1  3.928
methylsulfonyl             CCCC(=S)OCS(C)(=O)=O              [CH2]CC + CS(=O)(=O)CO[C]=S              3.985
carboxy                    CCCC(=S)OCC(=O)O                  [CH2]CC + O=C(O)CO[C]=S                  3.997